Calculated conformers of CCc1cccc(S(=O)(=O)NCOC)c1 (isolated molecules, atoms numbered as in the SMILES, hydrogens last, ±0.4 kJ/mol):

conformer	shape	energy above the lowest (kJ/mol)
1	C1-C2-C3-C4 87°; C6-C7-S8-O9 -162°; C7-S8-N11-C12 71°; S8-N11-C12-O13 125°; N11-C12-O13-C14 -69°	0.00
2	C1-C2-C3-C4 87°; C6-C7-S8-O9 -154°; C7-S8-N11-C12 -71°; S8-N11-C12-O13 -125°; N11-C12-O13-C14 69°	0.06
3	C1-C2-C3-C4 -99°; C6-C7-S8-O9 -164°; C7-S8-N11-C12 69°; S8-N11-C12-O13 124°; N11-C12-O13-C14 -69°	0.11
4	C1-C2-C3-C4 -94°; C6-C7-S8-O9 -35°; C7-S8-N11-C12 89°; S8-N11-C12-O13 -121°; N11-C12-O13-C14 70°	0.42